Conformers, computed (isolated molecules, atoms numbered as in the SMILES, hydrogens last, ±0.4 kJ/mol):

C[C@@]12CCN([C@@H](CCl)c3nnns3)[C@]1(B(O)O)NC2:

| conformer | shape | energy above the lowest (kJ/mol) |
| --- | --- | --- |
| 1 | C4-N5-C6-C7 -43°; N5-C6-C7-Cl8 -170°; N5-C6-C9-N10 -78°; N5-C14-B15-O16 28°; C14-B15-O16-H30 -2° | 0.00 |
| 2 | C4-N5-C6-C7 149°; N5-C6-C7-Cl8 -169°; N5-C6-C9-N10 -81°; N5-C14-B15-O16 87°; C14-B15-O16-H30 -179°; hydrogen bond O17-H···N10 1.91 Å | 4.77 |
| 3 | C4-N5-C6-C7 60°; N5-C6-C7-Cl8 47°; N5-C6-C9-N10 -87°; N5-C14-B15-O16 24°; C14-B15-O16-H30 -10° | 8.11 |
| 4 | C4-N5-C6-C7 45°; N5-C6-C7-Cl8 57°; N5-C6-C9-N10 97°; N5-C14-B15-O16 -152°; C14-B15-O16-H30 179° | 15.11 |
| 5 | C4-N5-C6-C7 -50°; N5-C6-C7-Cl8 -155°; N5-C6-C9-N10 -140°; N5-C14-B15-O16 24°; C14-B15-O16-H30 178° | 22.65 |

C[C@@]12CCN[C@@H](C(=O)N[C@@H]3COO[C@@H]3Cl)N[C@@H]1CCCCO2:

| conformer | shape | energy above the lowest (kJ/mol) |
| --- | --- | --- |
| 1 | N5-C6-C7-O8 159°; C6-C7-N9-C10 -175°; C7-N9-C10-C11 -134°; hydrogen bond N16-H···O8 2.16 Å | 0.00 |
| 2 | N5-C6-C7-O8 154°; C6-C7-N9-C10 -180°; C7-N9-C10-C11 -89°; hydrogen bond N16-H···O8 2.15 Å | 3.18 |
| 3 | N5-C6-C7-O8 164°; C6-C7-N9-C10 -174°; C7-N9-C10-C11 -110° | 8.92 |
| 4 | N5-C6-C7-O8 159°; C6-C7-N9-C10 -176°; C7-N9-C10-C11 -72° | 14.60 |
| 5 | N5-C6-C7-O8 159°; C6-C7-N9-C10 180°; C7-N9-C10-C11 -81° | 16.36 |

C[C@@]12CCN[C@@H](C(=O)N[C@@H]3COO[C@@H]3Cl)N[C@H]1CCCCO2:

| conformer | shape | energy above the lowest (kJ/mol) |
| --- | --- | --- |
| 1 | N5-C6-C7-O8 161°; C6-C7-N9-C10 -173°; C7-N9-C10-C11 -133°; hydrogen bond N16-H···O8 2.17 Å | 0.00 |
| 2 | N5-C6-C7-O8 161°; C6-C7-N9-C10 -173°; C7-N9-C10-C11 -143°; hydrogen bond N16-H···O8 2.17 Å | 0.31 |
| 3 | N5-C6-C7-O8 157°; C6-C7-N9-C10 -179°; C7-N9-C10-C11 -72°; hydrogen bond N16-H···O8 2.15 Å | 8.52 |
| 4 | N5-C6-C7-O8 158°; C6-C7-N9-C10 -169°; C7-N9-C10-C11 -144°; hydrogen bond N16-H···O8 2.16 Å | 26.77 |
| 5 | N5-C6-C7-O8 41°; C6-C7-N9-C10 -165°; C7-N9-C10-C11 -162° | 27.47 |

C[C@@]12CCN[C@@H](C(=O)N[C@@H]3COO[C@H]3Cl)N[C@H]1CCCCO2:

| conformer | shape | energy above the lowest (kJ/mol) |
| --- | --- | --- |
| 1 | N5-C6-C7-O8 -30°; C6-C7-N9-C10 -177°; C7-N9-C10-C11 -172°; hydrogen bond N5-H···O8 2.15 Å | 0.00 |
| 2 | N5-C6-C7-O8 160°; C6-C7-N9-C10 -176°; C7-N9-C10-C11 -141°; hydrogen bond N16-H···O8 2.16 Å | 1.23 |
| 3 | N5-C6-C7-O8 160°; C6-C7-N9-C10 -174°; C7-N9-C10-C11 -174°; hydrogen bond N16-H···O8 2.16 Å | 1.30 |
| 4 | N5-C6-C7-O8 158°; C6-C7-N9-C10 179°; C7-N9-C10-C11 -108°; hydrogen bond N16-H···O8 2.15 Å | 1.97 |
| 5 | N5-C6-C7-O8 -34°; C6-C7-N9-C10 179°; C7-N9-C10-C11 64°; hydrogen bond N5-H···O8 2.16 Å | 7.63 |

C[C@@]12CCN[C@@H](C(=O)N[C@H]3COO[C@@H]3Cl)N[C@H]1CCCCO2:

| conformer | shape | energy above the lowest (kJ/mol) |
| --- | --- | --- |
| 1 | N5-C6-C7-O8 166°; C6-C7-N9-C10 176°; C7-N9-C10-C11 174°; hydrogen bond N9-H···N5 2.15 Å | 0.00 |
| 2 | N5-C6-C7-O8 166°; C6-C7-N9-C10 175°; C7-N9-C10-C11 164°; hydrogen bond N9-H···N5 2.15 Å | 0.19 |
| 3 | N5-C6-C7-O8 156°; C6-C7-N9-C10 177°; C7-N9-C10-C11 171°; hydrogen bond N16-H···O8 2.15 Å | 3.38 |
| 4 | N5-C6-C7-O8 166°; C6-C7-N9-C10 175°; C7-N9-C10-C11 176°; hydrogen bond N9-H···N5 2.14 Å | 6.42 |
| 5 | N5-C6-C7-O8 158°; C6-C7-N9-C10 -179°; C7-N9-C10-C11 73°; hydrogen bond N16-H···O8 2.16 Å | 22.72 |

C[C@@]12CCN[C@@H](Cl)[C@@H]1CSCN2:

| conformer | shape | energy above the lowest (kJ/mol) |
| --- | --- | --- |
| 1 | C1 on C2 equatorial; N12 on C2 axial; Cl7 on C6 equatorial; C9 on C8 equatorial; C1 on C2 axial; C3 on C2 equatorial; C6 on C8 axial | 0.00 |
| 2 | C1 on C2 equatorial; N12 on C2 axial; Cl7 on C6 equatorial; C9 on C8 equatorial; C1 on C2 axial; C3 on C2 equatorial; C6 on C8 axial | 6.81 |
| 3 | C1 on C2 axial; N12 on C2 equatorial; Cl7 on C6 axial; C9 on C8 axial; C1 on C2 equatorial; C3 on C2 axial; C6 on C8 equatorial | 14.68 |
| 4 | differs in other angles | 28.64 |